## Computed conformers of CN(C)C(=C=O)CC(N)=O (gas phase, atoms numbered as in the SMILES, hydrogens last, machine-learned potential, ±0.004 eV)

| conformer | shape | energy above the lowest (eV) |
| --- | --- | --- |
| 1 | C1-N2-C4-C5 -99°; N2-C4-C7-C8 67°; C4-C7-C8-N9 -35°; C7-C8-N9-H19 -178° | 0.000 |
| 2 | C1-N2-C4-C5 -114°; N2-C4-C7-C8 -84°; C4-C7-C8-N9 -36°; C7-C8-N9-H19 13° | 0.100 |
| 3 | C1-N2-C4-C5 -67°; N2-C4-C7-C8 61°; C4-C7-C8-N9 -144°; C7-C8-N9-H19 14° | 0.106 |